Calculated enthalpies of isomers (isolated molecules, 298.15 K)

C7H12O2S (±0.009 eV):

isomer,ΔH relative to the lowest isomer listed (eV)
CS(=O)(=O)/C=C\C1CCC1,0.112
CS(=O)(=O)/C=C/C1CCC1,0.000

C9H16O3Si (±0.01 eV):

isomer,ΔH relative to the lowest isomer listed (eV)
C[Si](C)(C)/C=C\C(=O)OC[C@@H]1CO1,0.031
C[Si](C)(C)/C=C/C(=O)OC[C@@H]1CO1,0.000

C12H24ClFOSi (±0.011 eV):

isomer,ΔH relative to the lowest isomer listed (eV)
C[Si](C)(C)[C@@H]1C[C@@H](CCCO)[C@@H](F)C[C@@H]1Cl,0.061
C[Si](C)(C)[C@@H]1C[C@@H](CCCO)[C@@H](F)C[C@H]1Cl,0.057
C[Si](C)(C)[C@@H]1C[C@@H](CCCO)[C@H](F)C[C@H]1Cl,0.000

C14H16F3P (±0.012 eV):

isomer,ΔH relative to the lowest isomer listed (eV)
CP(C)[C@@H]1C[C@@H]1/C=C\c1ccc(C(F)(F)F)cc1,0.086
CP(C)[C@@H]1C[C@H]1/C=C\c1ccc(C(F)(F)F)cc1,0.076
CP(C)[C@@H]1C[C@@H]1/C=C/c1ccc(C(F)(F)F)cc1,0.017
CP(C)[C@@H]1C[C@H]1/C=C/c1ccc(C(F)(F)F)cc1,0.000

C12H15N3OS (±0.012 eV):

isomer,ΔH relative to the lowest isomer listed (eV)
C[C@@H]1[C@H](/C=N\O)CCC[C@@H]1C#Cc1ncns1,0.090
C[C@@H]1[C@@H](C#Cc2ncns2)CCC[C@@H]1/C=N/O,0.076
C[C@@H]1[C@H](/C=N/O)CCC[C@@H]1C#Cc1ncns1,0.057
C[C@@H]1[C@H](C#Cc2ncns2)CCC[C@H]1/C=N/O,0.000

C4H7F2NO3S (±0.02 eV):

isomer,ΔH relative to the lowest isomer listed (eV)
C[S@@](=O)N[C@@H](C(=O)O)C(F)F,0.077
C[S@@](=O)[C@@H](NC(F)F)C(=O)O,0.000